Tautomers, computed (isolated molecules, 298.15 K, machine-learned potential, ±0.4 kcal/mol)

tautomer A            tautomer B        ΔH (A to B) (kcal/mol)  ΔG (A to B) (kcal/mol)  B at equilibrium (%)
ON=c1[nH][nH]c2c1CC2  ONc1[nH]nc2c1CC2  -7.4                    -7.9                    >99
ONc1n[nH]c2c1CC2      ONc1[nH]nc2c1CC2  1.0                     1.1                     13